Enthalpies of isomers (computed, isolated molecules, 298.15 K):

**C8H12O4 (±0.2 kcal/mol)**

isomer: relative enthalpy (kcal/mol)
- OCC[C@@H](O)[C@H](O)c1ccco1: 0.0
- OCC[C@@H](O)[C@@H](O)c1ccco1: 0.6

**C12H11NO (±0.6 kcal/mol)**

- COc1ccnc(-c2ccccc2)c1: 0.0
- C(=N\Cc1ccco1)/c1ccccc1: 19.4
- C=Cc1cc(Cc2ccccc2)on1: 33.5

**C4H9NO2Si (±0.18 kcal/mol)**

- N#CC[C@@H](O)[C@@H](O)[SiH3]: 0.0
- N#CC[C@@H](O)[C@H](O)[SiH3]: 0.0

**C11H10S (±0.2 kcal/mol)**

- C#CC/C=C/c1cccc(S)c1: 0.0
- C#CC/C=C\c1cccc(S)c1: 1.5

**C5H10N2O2 (±0.19 kcal/mol)**

- COC[N@@]1C[C@@H]1C(N)=O: 0.0
- COC[N@@]1C[C@H]1C(N)=O: 4.2

**C11H12O3S (±0.2 kcal/mol)**

- CS/C=C/C(=O)OCOc1ccccc1: 0.0
- CS/C=C\C(=O)OCOc1ccccc1: 0.1